# Bond dissociation enthalpy by substituent, calculated (isolated molecules, 298.15 K, ±0.5 kcal/mol)

substituent	molecule	product	bond dissociation enthalpy (kcal/mol)
acetyl	CC(=O)CNC(=O)NCC#N	CC(=O)[CH]NC(=O)NCC#N + [H]	81.5
nitro	N#CCNC(=O)NC[N+](=O)[O-]	N#CCNC(=O)N[CH][N+](=O)[O-] + [H]	88.8
methyl	CCNC(=O)NCC#N	C[CH]NC(=O)NCC#N + [H]	93.2
methylsulfonyl	CS(=O)(=O)CNC(=O)NCC#N	CS(=O)(=O)[CH]NC(=O)NCC#N + [H]	94.0
hydroxymethyl	N#CCNC(=O)NCCO	N#CCNC(=O)N[CH]CO + [H]	95.2

substituent	molecule	product	bond dissociation enthalpy (kcal/mol)
isopropenyl	C=C(C)C(CO)CCC#N	C=C(C)[CH]CO + [CH2]CC#N	79.3
4-aminophenyl	N#CCCC(CO)c1ccc(N)cc1	[CH2]CC#N + Nc1ccc([CH]CO)cc1	80.5
dihydroxyboryl	N#CCCC(CO)B(O)O	[CH2]CC#N + OC[CH]B(O)O	83.7
methoxy	COC(CO)CCC#N	CO[CH]CO + [CH2]CC#N	87.2
H	N#CCCCCO	[CH2]CC#N + [CH2]CO	91.4

substituent	molecule	product	bond dissociation enthalpy (kcal/mol)
dihydroxyboryl	CC(C)(C)CC(=O)OCB(O)O	CC(C)(C)CC(=O)O[CH]B(O)O + [H]	90.8
carboxy	CC(C)(C)CC(=O)OCC(=O)O	CC(C)(C)CC(=O)O[CH]C(=O)O + [H]	93.3
methoxy	COCOC(=O)CC(C)(C)C	CO[CH]OC(=O)CC(C)(C)C + [H]	98.3
hydroxymethyl	CC(C)(C)CC(=O)OCCO	CC(C)(C)CC(=O)O[CH]CO + [H]	99.6
trifluoromethyl	CC(C)(C)CC(=O)OCC(F)(F)F	CC(C)(C)CC(=O)O[CH]C(F)(F)F + [H]	99.6